Relaxed molecules: calculated positions (Å); atoms in the order of the SMILES, hydrogens last

# COCCCCl

atom	x (Å)	y (Å)	z (Å)
C1	-1.422	-1.799	-0.376
O2	-0.674	-0.842	0.336
C3	0.457	-0.419	-0.394
C4	1.177	0.630	0.421
C5	0.330	1.856	0.691
Cl6	-0.013	2.757	-0.819
H7	-1.793	-1.387	-1.319
H8	-2.265	-2.085	0.246
H9	-0.819	-2.686	-0.595
H10	1.121	-1.271	-0.585
H11	0.148	-0.008	-1.361
H12	2.094	0.922	-0.092
H13	1.455	0.197	1.384
H14	0.836	2.553	1.351
H15	-0.632	1.581	1.113

Bonds of each atom but hydrogen, with their lengths:
C1: O2 1.408, H7 1.094, H8 1.086, H9 1.095
O2: C1 1.408, C3 1.411
C3: O2 1.411, C4 1.511, H10 1.097, H11 1.095
C4: C3 1.511, C5 1.514, H12 1.091, H13 1.092
C5: C4 1.514, Cl6 1.792, H14 1.085, H15 1.086
Cl6: C5 1.792

Angles: C1–O2–C3 112°, O2–C3–C4 108°, C3–C4–C5 113°, C4–C5–Cl6 111°

# C=CO[C@@H](/C=C\CC#N)c1ccc(OC)cc1

atom	x (Å)	y (Å)	z (Å)
C1	0.692	-3.136	-0.126
C2	-0.521	-3.039	-0.668
O3	-1.112	-1.944	-1.215
C4	-0.322	-0.761	-1.287
C5	-1.044	0.158	-2.226
C6	-0.558	0.636	-3.370
C7	0.786	0.270	-3.960
C8	1.888	1.015	-3.346
N9	2.751	1.588	-2.830
C10	-0.153	-0.092	0.060
C11	0.985	0.673	0.322
C12	1.130	1.332	1.530
C13	0.132	1.235	2.502
O14	0.367	1.909	3.659
C15	-0.637	1.847	4.651
C16	-1.008	0.477	2.251
C17	-1.142	-0.178	1.028
H18	1.365	-2.302	-0.012
H19	1.006	-4.100	0.243
H20	-1.188	-3.887	-0.735
H21	0.666	-1.020	-1.679
H22	-2.027	0.469	-1.896
H23	-1.149	1.344	-3.936
H24	0.992	-0.793	-3.834
H25	0.794	0.473	-5.029
H26	1.765	0.761	-0.425
H27	2.007	1.924	1.743
H28	-0.803	0.821	4.984
H29	-0.273	2.442	5.483
H30	-1.577	2.266	4.288
H31	-1.790	0.383	2.989
H32	-2.023	-0.776	0.840

Bonds of each atom but hydrogen, with their lengths:
C1: C2 1.332, H18 1.078, H19 1.079
C2: C1 1.332, O3 1.359, H20 1.081
O3: C2 1.359, C4 1.424
C4: O3 1.424, C5 1.499, C10 1.513, H21 1.094
C5: C4 1.499, C6 1.332, H22 1.083
C6: C5 1.332, C7 1.513, H23 1.082
C7: C6 1.513, C8 1.465, H24 1.090, H25 1.088
C8: C7 1.465, N9 1.157
N9: C8 1.157
C10: C4 1.513, C11 1.396, C17 1.387
C11: C10 1.396, C12 1.384, H26 1.084
C12: C11 1.384, C13 1.396, H27 1.079
C13: C12 1.396, O14 1.359, C16 1.392
O14: C13 1.359, C15 1.413
C15: O14 1.413, H28 1.091, H29 1.086, H30 1.091
C16: C13 1.392, C17 1.394, H31 1.079
C17: C10 1.387, C16 1.394, H32 1.081

Angles: C1–C2–O3 128°, C2–O3–C4 117°, O3–C4–C5 106°, O3–C4–C10 113°, C5–C4–C10 110°, C4–C5–C6 126°, C5–C6–C7 125°, C6–C7–C8 112°, C7–C8–N9 178°, C4–C10–C11 120°, C4–C10–C17 121°, C11–C10–C17 119°, C10–C11–C12 121°, C11–C12–C13 120°, C12–C13–O14 116°, C12–C13–C16 120°, O14–C13–C16 124°, C13–O14–C15 117°, C13–C16–C17 120°, C10–C17–C16 121°

C4 [C@@H]: H21, C5, C10 clockwise seen from O3
C5=C6 Z: C4 and C7 on the same side

# C=C/C=C(/C(=O)[C@@H]1CO1)C(C)C

atom	x (Å)	y (Å)	z (Å)
C1	1.790	-1.523	-2.883
C2	1.575	-1.220	-1.595
C3	0.498	-0.336	-1.190
C4	0.160	0.013	0.073
C5	-1.051	0.852	0.243
O6	-1.622	0.964	1.312
C7	-1.591	1.578	-0.972
C8	-2.993	1.974	-0.989
O9	-2.551	0.826	-1.728
C10	0.880	-0.475	1.309
C11	1.250	0.669	2.253
C12	0.073	-1.554	2.035
H13	2.588	-2.187	-3.179
H14	1.163	-1.114	-3.663
H15	2.214	-1.651	-0.837
H16	-0.106	0.038	-2.008
H17	-0.876	2.125	-1.573
H18	-3.596	1.753	-0.121
H19	-3.292	2.815	-1.602
H20	1.814	-0.929	0.978
H21	0.360	1.132	2.674
H22	1.828	1.435	1.736
H23	1.857	0.287	3.074
H24	-0.145	-2.390	1.370
H25	-0.867	-1.148	2.401
H26	0.641	-1.933	2.885

Bonds of each atom but hydrogen, with their lengths:
C1: C2 1.341, H13 1.079, H14 1.081
C2: C1 1.341, C3 1.451, H15 1.081
C3: C2 1.451, C4 1.353, H16 1.083
C4: C3 1.353, C5 1.483, C10 1.511
C5: C4 1.483, O6 1.217, C7 1.515
O6: C5 1.217
C7: C5 1.515, C8 1.457, O9 1.435, H17 1.082
C8: C7 1.457, O9 1.435, H18 1.080, H19 1.083
O9: C7 1.435, C8 1.435
C10: C4 1.511, C11 1.529, C12 1.531, H20 1.090
C11: C10 1.529, H21 1.088, H22 1.090, H23 1.090
C12: C10 1.531, H24 1.090, H25 1.087, H26 1.090

Angles: C1–C2–C3 122°, C2–C3–C4 127°, C3–C4–C5 117°, C3–C4–C10 124°, C5–C4–C10 119°, C4–C5–O6 122°, C4–C5–C7 118°, O6–C5–C7 120°, C5–C7–C8 119°, C5–C7–O9 114°, C8–C7–O9 59°, C7–C8–O9 59°, C7–O9–C8 61°, C4–C10–C11 112°, C4–C10–C12 111°, C11–C10–C12 111°

C3=C4 E: C2 and C5 on opposite sides

# C[S@@](=O)C/C=C\CN

atom	x (Å)	y (Å)	z (Å)
C1	-0.016	-0.097	-2.648
S2	0.305	-1.366	-1.422
O3	1.519	-0.927	-0.688
C4	-1.134	-1.036	-0.342
C5	-1.249	0.385	0.094
C6	-0.585	0.944	1.111
C7	0.385	0.271	2.030
N8	1.716	0.829	1.795
H9	0.024	0.876	-2.163
H10	0.774	-0.180	-3.390
H11	-0.986	-0.273	-3.114
H12	-0.982	-1.727	0.485
H13	-2.005	-1.370	-0.908
H14	-1.893	1.016	-0.505
H15	-0.720	2.006	1.284
H16	0.101	0.498	3.059
H17	0.344	-0.814	1.906
H18	2.354	0.505	2.509
H19	2.048	0.462	0.909

Bonds of each atom but hydrogen, with their lengths:
C1: S2 1.793, H9 1.088, H10 1.087, H11 1.090
S2: C1 1.793, O3 1.485, C4 1.829
O3: S2 1.485
C4: S2 1.829, C5 1.491, H12 1.088, H13 1.091
C5: C4 1.491, C6 1.337, H14 1.082
C6: C5 1.337, C7 1.496, H15 1.084
C7: C6 1.496, N8 1.462, H16 1.091, H17 1.093
N8: C7 1.462, H18 1.011, H19 1.015

Angles: C1–S2–O3 106°, C1–S2–C4 98°, O3–S2–C4 107°, S2–C4–C5 114°, C4–C5–C6 126°, C5–C6–C7 127°, C6–C7–N8 109°

C5=C6 Z: C4 and C7 on the same side

# COCCC(=O)/C=C\[C@@H]1CO1

atom	x (Å)	y (Å)	z (Å)
C1	-2.830	3.430	1.189
O2	-2.357	2.627	0.132
C3	-1.365	1.727	0.576
C4	-0.942	0.894	-0.608
C5	0.143	-0.098	-0.267
O6	0.625	-0.156	0.849
C7	0.573	-0.979	-1.377
C8	1.340	-2.072	-1.242
C9	1.896	-2.622	0.004
C10	3.281	-3.111	0.005
O11	2.197	-4.026	-0.067
H12	-3.290	2.819	1.972
H13	-3.574	4.104	0.778
H14	-2.019	4.014	1.634
H15	-1.756	1.087	1.373
H16	-0.509	2.271	0.987
H17	-0.580	1.539	-1.413
H18	-1.799	0.354	-1.019
H19	0.211	-0.721	-2.364
H20	1.583	-2.649	-2.126
H21	1.472	-2.290	0.938
H22	3.827	-3.112	0.940
H23	3.872	-3.028	-0.898

Bonds of each atom but hydrogen, with their lengths:
C1: O2 1.409, H12 1.095, H13 1.085, H14 1.094
O2: C1 1.409, C3 1.411
C3: O2 1.411, C4 1.508, H15 1.094, H16 1.094
C4: C3 1.508, C5 1.509, H17 1.093, H18 1.093
C5: C4 1.509, O6 1.217, C7 1.481
O6: C5 1.217
C7: C5 1.481, C8 1.342, H19 1.082
C8: C7 1.342, C9 1.471, H20 1.083
C9: C8 1.471, C10 1.469, O11 1.438, H21 1.078
C10: C9 1.469, O11 1.420, H22 1.083, H23 1.082
O11: C9 1.438, C10 1.420

Angles: C1–O2–C3 111°, O2–C3–C4 108°, C3–C4–C5 113°, C4–C5–O6 122°, C4–C5–C7 115°, O6–C5–C7 123°, C5–C7–C8 125°, C7–C8–C9 127°, C8–C9–C10 119°, C8–C9–O11 114°, C10–C9–O11 58°, C9–C10–O11 60°, C9–O11–C10 62°

C7=C8 Z: C5 and C9 on the same side

# C=CC(=O)CBr

atom	x (Å)	y (Å)	z (Å)
C1	-0.726	0.986	1.659
C2	-0.667	0.303	0.515
C3	0.637	-0.173	-0.015
O4	1.688	0.004	0.562
C5	0.612	-0.934	-1.321
Br6	-0.060	0.218	-2.733
H7	0.183	1.206	2.202
H8	-1.666	1.332	2.061
H9	-1.556	0.079	-0.058
H10	1.615	-1.238	-1.595
H11	-0.063	-1.784	-1.276

Bonds of each atom but hydrogen, with their lengths:
C1: C2 1.334, H7 1.081, H8 1.079
C2: C1 1.334, C3 1.486, H9 1.081
C3: C2 1.486, O4 1.212, C5 1.512
O4: C3 1.212
C5: C3 1.512, Br6 1.942, H10 1.083, H11 1.086
Br6: C5 1.942

Angles: C1–C2–C3 121°, C2–C3–O4 123°, C2–C3–C5 117°, O4–C3–C5 120°, C3–C5–Br6 110°

# O=[N+]([O-])c1cccc(/C=C\[SiH3])c1

atom	x (Å)	y (Å)	z (Å)
O1	2.940	-2.484	-1.425
N2	1.764	-2.650	-1.711
O3	1.321	-3.616	-2.314
C4	0.809	-1.611	-1.296
C5	-0.528	-1.762	-1.630
C6	-1.413	-0.769	-1.234
C7	-0.962	0.329	-0.512
C8	0.384	0.457	-0.161
C9	0.889	1.593	0.627
C10	0.251	2.209	1.635
Si11	-1.369	1.757	2.437
C12	1.283	-0.524	-0.585
H13	-0.847	-2.627	-2.190
H14	-2.458	-0.849	-1.497
H15	-1.660	1.111	-0.244
H16	1.889	1.921	0.360
H17	0.788	3.035	2.092
H18	-1.616	0.306	2.350
H19	-2.501	2.465	1.804
H20	-1.300	2.166	3.852
H21	2.336	-0.457	-0.353

Bonds of each atom but hydrogen, with their lengths:
O1: N2 1.222
N2: O1 1.222, O3 1.222, C4 1.471
O3: N2 1.222
C4: N2 1.471, C5 1.386, C12 1.383
C5: C4 1.386, C6 1.388, H13 1.079
C6: C5 1.388, C7 1.389, H14 1.081
C7: C6 1.389, C8 1.397, H15 1.082
C8: C7 1.397, C9 1.472, C12 1.397
C9: C8 1.472, C10 1.343, H16 1.086
C10: C9 1.343, Si11 1.863, H17 1.086
Si11: C10 1.863, H18 1.474, H19 1.478, H20 1.475
C12: C4 1.383, C8 1.397, H21 1.080

Angles: O1–N2–O3 125°, O1–N2–C4 118°, O3–N2–C4 118°, N2–C4–C5 119°, N2–C4–C12 119°, C5–C4–C12 123°, C4–C5–C6 118°, C5–C6–C7 120°, C6–C7–C8 121°, C7–C8–C9 122°, C7–C8–C12 119°, C9–C8–C12 119°, C8–C9–C10 126°, C9–C10–Si11 129°, C4–C12–C8 119°

C9=C10 Z: C8 and Si11 on the same side

# COc1ccc(C[C@@](O)(OC)c2ccco2)cc1

atom	x (Å)	y (Å)	z (Å)
C1	-3.794	-3.945	1.542
O2	-3.987	-2.558	1.347
C3	-2.986	-1.876	0.730
C4	-3.198	-0.509	0.557
C5	-2.233	0.265	-0.069
C6	-1.039	-0.295	-0.535
C7	0.010	0.571	-1.173
C8	1.101	0.994	-0.179
O9	0.557	1.587	0.970
O10	1.806	-0.185	0.129
C11	2.910	0.001	1.003
C12	2.002	2.035	-0.768
C13	2.290	3.314	-0.428
C14	3.249	3.774	-1.389
C15	3.461	2.736	-2.233
O16	2.707	1.662	-1.870
C17	-0.844	-1.660	-0.350
C18	-1.804	-2.455	0.272
H19	-2.923	-4.138	2.171
H20	-3.676	-4.465	0.590
H21	-4.688	-4.304	2.040
H22	-4.122	-0.078	0.910
H23	-2.413	1.324	-0.207
H24	-0.446	1.480	-1.565
H25	0.502	0.055	-1.997
H26	-0.160	1.013	1.263
H27	3.296	-0.991	1.216
H28	2.601	0.484	1.928
H29	3.690	0.599	0.528
H30	1.871	3.849	0.405
H31	3.714	4.742	-1.442
H32	4.082	2.600	-3.098
H33	0.077	-2.112	-0.691
H34	-1.617	-3.511	0.393

Bonds of each atom but hydrogen, with their lengths:
C1: O2 1.414, H19 1.092, H20 1.091, H21 1.084
O2: C1 1.414, C3 1.359
C3: O2 1.359, C4 1.394, C18 1.394
C4: C3 1.394, C5 1.386, H22 1.079
C5: C4 1.386, C6 1.399, H23 1.083
C6: C5 1.399, C7 1.502, C17 1.391
C7: C6 1.502, C8 1.535, H24 1.090, H25 1.090
C8: C7 1.535, O9 1.403, O10 1.408, C12 1.497
O9: C8 1.403, H26 0.964
O10: C8 1.408, C11 1.420
C11: O10 1.420, H27 1.086, H28 1.088, H29 1.092
C12: C8 1.497, C13 1.354, O16 1.360
C13: C12 1.354, C14 1.433, H30 1.075
C14: C13 1.433, C15 1.355, H31 1.075
C15: C14 1.355, O16 1.362, H32 1.073
O16: C12 1.360, C15 1.362
C17: C6 1.391, C18 1.393, H33 1.081
C18: C3 1.394, C17 1.393, H34 1.079

Angles: C1–O2–C3 117°, O2–C3–C4 116°, O2–C3–C18 124°, C4–C3–C18 120°, C3–C4–C5 120°, C4–C5–C6 121°, C5–C6–C7 120°, C5–C6–C17 118°, C7–C6–C17 122°, C6–C7–C8 112°, C7–C8–O9 112°, C7–C8–O10 105°, C7–C8–C12 111°, O9–C8–O10 112°, O9–C8–C12 105°, O10–C8–C12 112°, C8–O10–C11 114°, C8–C12–C13 133°, C8–C12–O16 116°, C13–C12–O16 111°, C12–C13–C14 106°, C13–C14–C15 106°, C14–C15–O16 111°, C12–O16–C15 107°, C6–C17–C18 122°, C3–C18–C17 120°